Isomers, calculated (gas phase, 298.15 K)

C10H14N2O4S (±0.7 kcal/mol):

isomer: ΔH relative to the lowest isomer listed (kcal/mol)
COC(=O)[C@@H]1Oc2nnsc2[C@H]1OCC(C)C: 0.0
CN(C)[C@@]12C[C@@H](C=O)[C@](S)([N+](=O)[O-])[C@]1(C=O)C2: 55.0

C12H13NO3 (±0.3 kcal/mol):

COc1ccc([C@@H]2C(=O)N[C@@H]2[C@H]2CO2)cc1: 0.0
COc1ccc([C@@H]2C(=O)N[C@@H]2[C@@H]2CO2)cc1: 0.2
COc1ccc([C@@H]2C(=O)N[C@H]2[C@H]2CO2)cc1: 0.3
COc1ccc([C@@H]2C(=O)N[C@H]2[C@@H]2CO2)cc1: 0.3

C6H9F3S (±0.2 kcal/mol):

FC[C@@H](F)[C@@H]1C[C@H](F)CS1: 0.0
FC[C@@H](F)[C@@H]1C[C@@H](F)CS1: 0.9
FC[C@@H](F)[C@H]1C[C@@H](F)CS1: 1.7
FC[C@@H](F)[C@H]1C[C@H](F)CS1: 1.7